**Bonds broken and formed (computed, isolated molecules, 298.15 K, bond dissociation enthalpies in kJ/mol, ±2 kJ/mol)**

CC(=O)NCCCP(=O)(O)O + ammonia (N) → methylamine (CN) + O=CNCCCP(=O)(O)O; broken C-C in CC(=O)NCCCP(=O)(O)O 390, N-H in ammonia (N) 449; formed C-N in methylamine (CN) 352, C-H in O=CNCCCP(=O)(O)O 405; ΔH 839 - 757 = 82 kJ/mol